A distorted molecule, calculated positions (Å) and forces (eV/Å, ±0.009). Atoms in the order of the SMILES, hydrogens last

C/N=C(\CF)Cc1ccco1

Energy above the relaxed shape: 1.237 eV

Positions:
C1 -1.638 -0.118 2.820
N2 -0.474 0.474 2.109
C3 -0.444 0.610 0.870
C4 -1.716 0.405 0.015
F5 -1.692 1.297 -1.051
C6 0.710 1.143 0.195
C7 1.204 0.286 -0.805
C8 1.221 0.149 -2.149
C9 1.886 -1.093 -2.582
C10 2.044 -1.699 -1.370
O11 1.690 -0.961 -0.301
H12 -1.444 -0.379 3.878
H13 -1.940 -1.053 2.308
H14 -2.486 0.603 2.789
H15 -1.748 -0.575 -0.370
H16 -2.608 0.543 0.645
H17 0.528 2.047 -0.325
H18 1.492 1.397 1.036
H19 0.855 1.074 -2.883
H20 2.014 -1.407 -3.604
H21 2.490 -2.690 -1.190

Forces:
C1 -0.282 0.197 -0.885
N2 0.427 -0.894 2.743
C3 -3.472 0.088 -0.537
C4 0.713 0.819 0.750
F5 -0.320 -0.172 0.316
C6 2.490 2.235 2.429
C7 1.581 -4.402 -1.519
C8 -0.411 3.571 -3.193
C9 -1.741 1.624 1.938
C10 1.217 -1.599 -0.749
O11 -0.078 0.641 -0.557
H12 0.346 0.444 -0.749
H13 -0.050 0.432 0.305
H14 0.416 -0.516 0.104
H15 -0.025 -1.228 -0.666
H16 0.261 0.350 -0.467
H17 -0.648 1.223 -0.200
H18 -1.221 -0.616 -1.671
H19 1.026 -2.755 2.036
H20 0.175 -0.224 0.302
H21 -0.403 0.782 0.271